**Calculated enthalpies of homolysis (gas phase, 298.15 K, from a machine-learned potential, ±2 kJ/mol)**

**Fc1cncc(C2CC2)c1**

bond: radicals formed; enthalpy of homolysis (kJ/mol)
- C-F: [F] + [c]1cncc(C2CC2)c1; 525.1
- C-C: Fc1c[c]cnc1 + [CH]1CC1; 474.8
- C-H: Fc1[c]ncc(C2CC2)c1 + [H]; 453.7
- C-H: Fc1cn[c]c(C2CC2)c1 + [H]; 449.0
- C-H: Fc1cncc([C]2CC2)c1 + [H]; 410.0
- C-H: Fc1cncc(C2[CH]C2)c1 + [H]; 455.4
- C-H: Fc1[c]c(C2CC2)cnc1 + [H]; 478.2

**Fc1cncc(Cc2ccccc2)c1**

- C-F: [F] + [c]1cncc(Cc2ccccc2)c1; 524.8
- C-C: Fc1c[c]cnc1 + [CH2]c1ccccc1; 382.7
- C-C: [CH2]c1cncc(F)c1 + [c]1ccccc1; 380.2
- C-H: Fc1[c]ncc(Cc2ccccc2)c1 + [H]; 452.9
- C-H: Fc1cn[c]c(Cc2ccccc2)c1 + [H]; 451.6
- C-H: Fc1cncc([CH]c2ccccc2)c1 + [H]; 349.9
- C-H: Fc1cncc(Cc2[c]cccc2)c1 + [H]; 471.5
- C-H: Fc1cncc(Cc2c[c]ccc2)c1 + [H]; 471.6
- C-H: Fc1cncc(Cc2cc[c]cc2)c1 + [H]; 473.0
- C-H: Fc1[c]c(Cc2ccccc2)cnc1 + [H]; 481.4

**Fc1cncc(Cl)c1**

- C-F: [F] + Clc1c[c]cnc1; 522.0
- C-Cl: Fc1c[c]cnc1 + [Cl]; 400.5
- C-H: Fc1[c]ncc(Cl)c1 + [H]; 456.2
- C-H: Fc1cn[c]c(Cl)c1 + [H]; 458.9
- C-H: Fc1[c]c(Cl)cnc1 + [H]; 488.4

**N#Cc1cncc(Br)c1**

- C-C: [C]#N + Brc1c[c]cnc1; 549.8
- C-Br: N#Cc1c[c]cnc1 + [Br]; 339.7
- C-H: N#Cc1[c]ncc(Br)c1 + [H]; 458.1
- C-H: N#Cc1cn[c]c(Br)c1 + [H]; 457.0
- C-H: N#Cc1[c]c(Br)cnc1 + [H]; 482.6

**N#Cc1cncc(C#N)c1**

- C-C: [C]#N + N#Cc1c[c]cnc1; 547.8
- C-H: N#Cc1[c]ncc(C#N)c1 + [H]; 458.1
- C-H: N#Cc1[c]c(C#N)cnc1 + [H]; 484.9

**N#Cc1cncc(C(=O)O)c1**

- C-C: [C]#N + O=C(O)c1c[c]cnc1; 551.7
- C-C: N#Cc1c[c]cnc1 + O=[C]O; 443.2
- C-O: N#Cc1cncc([C]=O)c1 + [OH]; 462.6
- C-H: N#Cc1[c]ncc(C(=O)O)c1 + [H]; 455.9
- C-H: N#Cc1cn[c]c(C(=O)O)c1 + [H]; 456.7
- O-H: N#Cc1cncc(C([O])=O)c1 + [H]; 466.5
- C-H: N#Cc1[c]c(C(=O)O)cnc1 + [H]; 482.6

**N#Cc1cncc(Cl)c1**

- C-C: [C]#N + Clc1c[c]cnc1; 549.9
- C-Cl: N#Cc1c[c]cnc1 + [Cl]; 401.3
- C-H: N#Cc1[c]ncc(Cl)c1 + [H]; 458.5
- C-H: N#Cc1cn[c]c(Cl)c1 + [H]; 457.1
- C-H: N#Cc1[c]c(Cl)cnc1 + [H]; 484.7

**N#Cc1cncc(N)c1**

- C-C: [C]#N + Nc1c[c]cnc1; 556.3
- C-N: N#Cc1c[c]cnc1 + [NH2]; 441.7
- C-H: N#Cc1[c]ncc(N)c1 + [H]; 459.4
- C-H: N#Cc1cn[c]c(N)c1 + [H]; 447.3
- N-H: N#Cc1cncc([NH])c1 + [H]; 390.4
- C-H: N#Cc1[c]c(N)cnc1 + [H]; 479.1